## Proton affinities (computed, isolated molecules, 298.15 K, from a machine-learned potential, ±0.6 kcal/mol)

### CCOCC(C)(C)C

| ion formed | atom | proton affinity (kcal/mol) |
| --- | --- | --- |
| CC[OH+]CC(C)(C)C | O | 200.1 |

### CC(=O)OC1CCSCSC1

| ion formed | atom | proton affinity (kcal/mol) |
| --- | --- | --- |
| CC(=O)OC1CCSC[SH+]C1 | S | 203.8 |
| CC(=O)OC1CC[SH+]CSC1 | S | 202.0 |
| CC(=O)[OH+]C1CCSCSC1 | O | 197.4 |

### O=[N+]([O-])c1nc2ccc(C3CC3)cc2[nH]1

| ion formed | atom | proton affinity (kcal/mol) |
| --- | --- | --- |
| O=[N+]([O-])c1[nH]c2cc(C3CC3)ccc2[nH+]1 | N | 215.8 |

### OCCC(O)CC(F)(F)F

| ion formed | atom | proton affinity (kcal/mol) |
| --- | --- | --- |
| OCCC([OH2+])CC(F)(F)F | O | 202.1 |
| OC(CC[OH2+])CC(F)(F)F | O | 202.1 |

### O=[N+]([O-])c1ccc(-c2cc(CO)[nH]n2)cc1

| ion formed | atom | proton affinity (kcal/mol) |
| --- | --- | --- |
| O=[N+]([O-])c1ccc(-c2cc(CO)[nH][nH+]2)cc1 | N | 216.8 |
| O=[N+]([O-])c1ccc(-c2cc(C[OH2+])[nH]n2)cc1 | O | 179.3 |

### O=C(CCc1ccccc1)OCC(F)(F)F

| ion formed | atom | proton affinity (kcal/mol) |
| --- | --- | --- |
| [OH+]=C(CCc1ccccc1)OCC(F)(F)F | O | 199.5 |